**Calculated heats of reaction (gas phase, 298.15 K, from a machine-learned potential, ±0.6 kcal/mol)**

{"reaction": "C=Cc1cccc(C2CC2)n1 + hydrogen chloride, Cl ⇌ CC(Cl)c1cccc(C2CC2)n1", "reaction_enthalpy_kcal_per_mol": -12.4, "gibbs_energy_of_reaction_kcal_per_mol": -1.6}
{"reaction": "C=Cc1cccc(C2CC2)n1 + hydrogen, [H][H] ⇌ C=Cc1cccc(C(C)C)n1", "reaction_enthalpy_kcal_per_mol": -35.5, "gibbs_energy_of_reaction_kcal_per_mol": -27.6}
{"reaction": "CC(C)CC(=O)CC(=O)OO + dimethyl sulfide, CSC ⇌ CC(C)CC(=O)CC(=O)O + dimethyl sulfoxide, CS(C)=O", "reaction_enthalpy_kcal_per_mol": -48.7, "gibbs_energy_of_reaction_kcal_per_mol": -48.5}
{"reaction": "CC(C)CC(=O)CC(=O)OO + hydrogen, [H][H] ⇌ CC(C)CC(=O)CC(=O)O + water, O", "reaction_enthalpy_kcal_per_mol": -79.2, "gibbs_energy_of_reaction_kcal_per_mol": -81.6}
{"reaction": "NC(=O)C(O)(O)CCO + methane, C ⇌ CC(O)(O)CCO + formamide, NC=O", "reaction_enthalpy_kcal_per_mol": 6.6, "gibbs_energy_of_reaction_kcal_per_mol": 3.6}
{"reaction": "NC(=O)C(O)(O)CCO + chlorine, ClCl ⇌ NC(=O)C(O)(O)C(Cl)CO + hydrogen chloride, Cl", "reaction_enthalpy_kcal_per_mol": -28.9, "gibbs_energy_of_reaction_kcal_per_mol": -28.4}
{"reaction": "C=Cc1nc(C#N)c[nH]1 + 1,3-butadiene, C=CC=C ⇌ N#Cc1c[nH]c(C2CC=CCC2)n1", "reaction_enthalpy_kcal_per_mol": -38.2, "gibbs_energy_of_reaction_kcal_per_mol": -23.5}
{"reaction": "C=Cc1nc(C#N)c[nH]1 + hydrogen bromide, Br ⇌ N#Cc1c[nH]c(CCBr)n1", "reaction_enthalpy_kcal_per_mol": -16.1, "gibbs_energy_of_reaction_kcal_per_mol": -5.0}
{"reaction": "CC(C)CCCCC(C)C + methane, C ⇌ CCC(C)C + CCCC(C)C", "reaction_enthalpy_kcal_per_mol": 2.8, "gibbs_energy_of_reaction_kcal_per_mol": 0.1}
{"reaction": "CC(C)CCCCC(C)C + chlorine, ClCl ⇌ CC(C)CCCC(Cl)C(C)C + hydrogen chloride, Cl", "reaction_enthalpy_kcal_per_mol": -31.7, "gibbs_energy_of_reaction_kcal_per_mol": -30.9}
{"reaction": "O=NCCC(F)(F)F + methane, C ⇌ CCC(F)(F)F + CN=O", "reaction_enthalpy_kcal_per_mol": 1.9, "gibbs_energy_of_reaction_kcal_per_mol": -0.2}
{"reaction": "O=NCCC(F)(F)F + chlorine, ClCl ⇌ O=NC(Cl)CC(F)(F)F + hydrogen chloride, Cl", "reaction_enthalpy_kcal_per_mol": -25.0, "gibbs_energy_of_reaction_kcal_per_mol": -24.4}